Bond strengths (calculated, isolated molecules, 298.15 K, ±2 kJ/mol):

CN(CS)C(=O)CC#N:

| bond | radicals formed | bond dissociation enthalpy (kJ/mol) |
| --- | --- | --- |
| C-C | [CH2]C(=O)N(C)CS + [C]#N | 480.0 |
| C-H | [CH2]N(CS)C(=O)CC#N + hydrogen atom, [H] | 398.2 |
| C-N | C[N]CS + N#CC[C]=O | 393.3 |
| C-H | CN([CH]S)C(=O)CC#N + hydrogen atom, [H] | 392.5 |
| C-H | CN(CS)C(=O)[CH]C#N + hydrogen atom, [H] | 387.6 |
| C-N | methyl radical, [CH3] + N#CCC(=O)[N]CS | 379.1 |
| S-H | CN(C[S])C(=O)CC#N + hydrogen atom, [H] | 370.4 |
| C-N | C[N]C(=O)CC#N + [CH2]S | 357.4 |
| C-C | CN([C]=O)CS + [CH2]C#N | 323.6 |
| C-S | [CH2]N(C)C(=O)CC#N + sulfanyl radical, [SH] | 287.6 |

CN(CS)C(=O)CCN:

| bond | radicals formed | bond dissociation enthalpy (kJ/mol) |
| --- | --- | --- |
| N-H | CN(CS)C(=O)CC[NH] + hydrogen atom, [H] | 421.7 |
| C-H | CN(CS)C(=O)[CH]CN + hydrogen atom, [H] | 400.4 |
| C-H | CN(CS)C(=O)C[CH]N + hydrogen atom, [H] | 393.2 |
| C-H | [CH2]N(CS)C(=O)CCN + hydrogen atom, [H] | 390.7 |
| C-H | CN([CH]S)C(=O)CCN + hydrogen atom, [H] | 388.1 |
| C-N | C[N]CS + NCC[C]=O | 387.2 |
| C-N | methyl radical, [CH3] + NCCC(=O)[N]CS | 377.1 |
| C-C | CN([C]=O)CS + [CH2]CN | 371.3 |
| S-H | CN(C[S])C(=O)CCN + hydrogen atom, [H] | 369.1 |
| C-N | [CH2]CC(=O)N(C)CS + amino radical, [NH2] | 365.6 |
| C-N | C[N]C(=O)CCN + [CH2]S | 357.7 |
| C-C | [CH2]C(=O)N(C)CS + [CH2]N | 338.5 |
| C-S | [CH2]N(C)C(=O)CCN + sulfanyl radical, [SH] | 284.7 |

CN(CS)C(=O)CF:

| bond | radicals formed | bond dissociation enthalpy (kJ/mol) |
| --- | --- | --- |
| C-F | [CH2]C(=O)N(C)CS + fluorine atom, [F] | 441.7 |
| C-H | CN(CS)C(=O)[CH]F + hydrogen atom, [H] | 395.6 |
| C-H | [CH2]N(CS)C(=O)CF + hydrogen atom, [H] | 395.6 |
| C-H | CN([CH]S)C(=O)CF + hydrogen atom, [H] | 394.3 |
| C-N | C[N]CS + O=[C]CF | 385.3 |
| C-N | methyl radical, [CH3] + O=C(CF)[N]CS | 379.8 |
| S-H | CN(C[S])C(=O)CF + hydrogen atom, [H] | 370.6 |
| C-N | C[N]C(=O)CF + [CH2]S | 357.8 |
| C-C | CN([C]=O)CS + [CH2]F | 355.1 |
| C-S | [CH2]N(C)C(=O)CF + sulfanyl radical, [SH] | 289.3 |

COCN(C)C(=O)CN:

| bond | radicals formed | bond dissociation enthalpy (kJ/mol) |
| --- | --- | --- |
| N-H | COCN(C)C(=O)C[NH] + hydrogen atom, [H] | 416.2 |
| C-H | [CH2]OCN(C)C(=O)CN + hydrogen atom, [H] | 405.8 |
| C-H | CO[CH]N(C)C(=O)CN + hydrogen atom, [H] | 395.0 |
| C-H | [CH2]N(COC)C(=O)CN + hydrogen atom, [H] | 388.8 |
| C-N | C[N]COC + NC[C]=O | 380.1 |
| C-N | COC[N]C(=O)CN + methyl radical, [CH3] | 375.4 |
| C-N | [CH2]OC + C[N]C(=O)CN | 374.7 |
| C-O | methyl radical, [CH3] + CN(C[O])C(=O)CN | 350.7 |
| C-N | [CH2]C(=O)N(C)COC + amino radical, [NH2] | 345.0 |
| C-O | methoxy radical, C[O] + [CH2]N(C)C(=O)CN | 338.1 |
| C-H | COCN(C)C(=O)[CH]N + hydrogen atom, [H] | 335.0 |
| C-C | COCN(C)[C]=O + [CH2]N | 326.1 |